## Enthalpies of isomers, calculated (gas phase, 298.15 K)

### C9H15NO2 (±0.9 kJ/mol)

| isomer | enthalpy above the lowest of these (kJ/mol) |
| --- | --- |
| CC[C@H]1CCC(=O)[C@@H](C(N)=O)C1 | 0 |
| CC[C@H]1CCC(=O)[C@H](C(N)=O)C1 | 0 |

### C5H8O4 (±0.8 kJ/mol)

| isomer | enthalpy above the lowest of these (kJ/mol) |
| --- | --- |
| CC(=O)O/C=C(\O)CO | 0 |
| CC(=O)O/C=C(/O)CO | 12 |

### C9H9F3N2O (±1 kJ/mol)

| isomer | enthalpy above the lowest of these (kJ/mol) |
| --- | --- |
| CC(=O)Cn1cncc1/C=C/C(F)(F)F | 0 |
| CC(=O)Cn1cncc1/C=C\C(F)(F)F | 11 |

### C9H9NO2S (±1 kJ/mol)

| isomer | enthalpy above the lowest of these (kJ/mol) |
| --- | --- |
| O=C(CS)O/N=C/c1ccccc1 | 0 |
| O=C(CS)O/N=C\c1ccccc1 | 9 |

### C16H31N3S (±4 kJ/mol)

| isomer | enthalpy above the lowest of these (kJ/mol) |
| --- | --- |
| CC(C)(C)N1CCN[C@H]1SC[C@H]1CCC[C@@H]2NCC[C@H]12 | 0 |
| CS[C@H]1C[C@H](NN)C[C@@H]2CCCNC[C@H]3CCCC[C@]231 | 79 |

### C5H10BNO4 (±0.9 kJ/mol)

| isomer | enthalpy above the lowest of these (kJ/mol) |
| --- | --- |
| CC(=O)N/C=C\[C@H](O)B(O)O | 0 |
| CC(=O)N/C=C/[C@H](O)B(O)O | 6 |

### C7H11N3OS2Si (±1 kJ/mol)

| isomer | enthalpy above the lowest of these (kJ/mol) |
| --- | --- |
| CO[C@H](S)[Si@](C)(CC#N)c1ncns1 | 0 |
| CO[C@H](S)[Si@@](C)(CC#N)c1ncns1 | 1 |

### C10H8ClNO (±2 kJ/mol)

| isomer | enthalpy above the lowest of these (kJ/mol) |
| --- | --- |
| Clc1coc(Cc2ccccc2)n1 | 0 |
| Clc1nc(Cc2ccccc2)co1 | 11 |
| Cc1ccc(-c2cc(Cl)on2)cc1 | 88 |
| Clc1cc(Cc2ccccc2)on1 | 97 |
| Clc1cc(Cc2ccccc2)no1 | 102 |